Reaction thermochemistry (calculated, isolated molecules, 298.15 K, from a machine-learned potential, ±3 kJ/mol):

| reaction | type | heat of reaction (kJ/mol) | ΔG (kJ/mol) | log10 K |
| --- | --- | --- | --- | --- |
| CC(C)c1ccnc(C(F)(F)F)c1 + O[N+](=O)[O-] ⇌ CC(C)c1cc(C(F)(F)F)ncc1[N+](=O)[O-] + O | nitration of the aromatic ring with nitric acid | -101.8 | -95.3 | 16.7 |
| CC(C)c1ccnc(C(N)=O)c1 + O ⇌ CC(C)c1ccnc(C(=O)O)c1 + N | hydrolysis of the C(=O)-N bond | 13.7 | 15.6 | -2.7 |
| CC(C)c1ccnc(C2CC2)c1 + [H][H] ⇌ CC(C)c1ccnc(C(C)C)c1 | opening of the three-membered ring with hydrogen | -148.6 | -115.8 | 20.3 |
| CC(C)c1ccnc(C=O)c1 + OO ⇌ CC(C)c1ccnc(C(=O)O)c1 + O | oxidation of the C(=O)-H group with hydrogen peroxide | -369.6 | -362.4 | 63.5 |
| CC(C)c1ccnc(CO)c1 ⇌ CC(C)c1ccnc(C=O)c1 + [H][H] | loss of hydrogen from the alcohol | 72.5 | 36.4 | -6.4 |
| CC(C)c1ccnc(Cl)c1 + ClCl ⇌ CC(C)(Cl)c1ccnc(Cl)c1 + Cl | chlorination of a saturated carbon | -126.4 | -121.1 | 21.2 |
| CC(C)c1ccnc(F)c1 + ClCl ⇌ CC(CCl)c1ccnc(F)c1 + Cl | chlorination of a saturated carbon | -116.9 | -114.9 | 20.1 |
| CC(C)c1ccnc([N+](=O)[O-])c1 + 3 [H][H] ⇌ CC(C)c1ccnc(N)c1 + 2 O | reduction of the nitro group with hydrogen | -488.9 | -474.8 | 83.2 |